Geometry, calculated (gas phase, Å, at the energy minimum):

26
C6H15N3O2
H -1.156 0.237 -2.027
H 2.063 -3.159 0.481
H 0.349 -0.536 2.193
H -0.991 2.518 -2.218
H -3.351 -0.164 -1.083
C 1.100 -0.140 1.514
C -2.963 0.854 -1.056
H -1.283 2.785 -0.641
N 0.381 0.456 0.394
O -3.379 1.526 0.120
H 0.914 -2.131 -0.395
C 1.346 -2.347 0.593
C -0.878 0.108 0.067
H 0.541 -2.670 1.249
H -3.211 0.916 0.844
H 2.745 -0.432 -0.684
H 1.659 0.652 2.010
H 3.818 -1.539 0.183
H -3.372 1.410 -1.898
C -1.444 0.834 -1.156
C 3.094 -0.736 0.313
O -1.541 -0.727 0.671
H 0.766 1.220 -0.138
H 3.601 0.108 0.779
N 2.019 -1.197 1.172
N -0.828 2.152 -1.290

Structure: CN(C)CNC(=O)[C@H](N)CO